Conformers of C=C[C@H]1C(=O)NC(=O)[C@H]1NC(C)=O, calculated (gas phase, atoms numbered as in the SMILES, hydrogens last, ±0.4 kJ/mol)

| conformer | shape | relative energy (kJ/mol) |
| --- | --- | --- |
| 1 | C1-C2-C3-C4 1°; C7-C9-N10-C11 -172°; C9-N10-C11-C12 172° | 0.0 |
| 2 | C1-C2-C3-C4 0°; C7-C9-N10-C11 -172°; C9-N10-C11-C12 174° | 0.5 |
| 3 | C1-C2-C3-C4 125°; C7-C9-N10-C11 49°; C9-N10-C11-C12 -176° | 5.1 |
| 4 | C1-C2-C3-C4 -80°; C7-C9-N10-C11 -177°; C9-N10-C11-C12 175° | 7.8 |
| 5 | C1-C2-C3-C4 -13°; C7-C9-N10-C11 50°; C9-N10-C11-C12 -178° | 10.7 |